# Deprotonation enthalpies (computed, gas phase, 298.15 K, machine-learned potential, ±0.5 kcal/mol)

## CC(=O)C1CNC1=O

{"ion_formed": "CC(=O)[C-]1CNC1=O", "atom": "C", "deprotonation_enthalpy_kcal_per_mol": 346.0}
{"ion_formed": "CC(=O)C1C[N-]C1=O", "atom": "N", "deprotonation_enthalpy_kcal_per_mol": 350.2}
{"ion_formed": "[CH2-]C(=O)C1CNC1=O", "atom": "C", "deprotonation_enthalpy_kcal_per_mol": 361.9}

## CC(=O)CC1CC(=O)N1

{"ion_formed": "CC(=O)[CH-]C1CC(=O)N1", "atom": "C", "deprotonation_enthalpy_kcal_per_mol": 352.7}
{"ion_formed": "CC(=O)CC1CC(=O)[N-]1", "atom": "N", "deprotonation_enthalpy_kcal_per_mol": 353.3}
{"ion_formed": "[CH2-]C(=O)CC1CC(=O)N1", "atom": "C", "deprotonation_enthalpy_kcal_per_mol": 354.3}
{"ion_formed": "CC(=O)CC1[CH-]C(=O)N1", "atom": "C", "deprotonation_enthalpy_kcal_per_mol": 368.6}

## CC(=O)NC1CC(=O)N1

{"ion_formed": "CC(=O)[N-]C1CC(=O)N1", "atom": "N", "deprotonation_enthalpy_kcal_per_mol": 344.6}
{"ion_formed": "CC(=O)NC1CC(=O)[N-]1", "atom": "N", "deprotonation_enthalpy_kcal_per_mol": 348.0}
{"ion_formed": "CC(=O)NC1[CH-]C(=O)N1", "atom": "C", "deprotonation_enthalpy_kcal_per_mol": 363.4}
{"ion_formed": "[CH2-]C(=O)NC1CC(=O)N1", "atom": "C", "deprotonation_enthalpy_kcal_per_mol": 364.3}

## CC(=O)NC1CNC1=O

{"ion_formed": "CC(=O)NC1C[N-]C1=O", "atom": "N", "deprotonation_enthalpy_kcal_per_mol": 349.8}
{"ion_formed": "CC(=O)[N-]C1CNC1=O", "atom": "N", "deprotonation_enthalpy_kcal_per_mol": 351.1}
{"ion_formed": "CC(=O)N[C-]1CNC1=O", "atom": "C", "deprotonation_enthalpy_kcal_per_mol": 362.0}
{"ion_formed": "[CH2-]C(=O)NC1CNC1=O", "atom": "C", "deprotonation_enthalpy_kcal_per_mol": 369.3}